# Tautomers, calculated (isolated molecules, 298.15 K, from a machine-learned potential, ±3 kJ/mol)

tautomer A	tautomer B	ΔH (A to B) (kJ/mol)	ΔG (A to B) (kJ/mol)
C=C1C=C(N(C)C)N=C(c2ccccc2)N1	Cc1cc(N(C)C)nc(-c2ccccc2)n1	-95.9	-101.1
C=C1C=C(N(C)C)NC(c2ccccc2)=N1	Cc1cc(N(C)C)nc(-c2ccccc2)n1	-115.6	-122.0